A relaxed molecule: computed positions (Å); atoms in the order of the SMILES, hydrogens last

**CO/C(CO)=N/C[C@@H]1CO1**

Double bond: C3=N6

atom x y z
C1 0.340 -1.898 2.147
O2 -0.801 -1.630 1.338
C3 -0.566 -0.979 0.186
C4 -1.868 -0.674 -0.519
O5 -2.397 0.562 -0.094
N6 0.623 -0.671 -0.145
C7 0.875 0.032 -1.382
C8 0.991 1.523 -1.200
C9 1.103 2.150 0.113
O10 -0.138 2.188 -0.616
H11 -0.039 -2.431 3.012
H12 1.063 -2.504 1.604
H13 0.821 -0.970 2.450
H14 -1.726 -0.702 -1.601
H15 -2.590 -1.439 -0.248
H16 -1.719 1.236 -0.247
H17 0.122 -0.152 -2.156
H18 1.830 -0.319 -1.776
H19 1.395 2.054 -2.056
H20 1.088 1.516 0.988
H21 1.589 3.112 0.208